**Isomers, computed (isolated molecules, 298.15 K)**

C8H4F3N3O2 (±0.3 kcal/mol):

isomer: ΔH relative to the lowest isomer listed (kcal/mol)
N#CO/N=C/c1cccnc1OC(F)(F)F: 0.0
N#CO/N=C\c1cccnc1OC(F)(F)F: 2.6

C5H10O5 (±0.2 kcal/mol):

O=C(O)[C@H](O)[C@@H](O)CCO: 0.0
O=C(O)[C@H](O)[C@H](O)CCO: 2.0

C7H12FO2P (±0.5 kcal/mol):

CP(C)[C@H]1C(=O)OC[C@@H]1CF: 0.0
CP(C)[C@H](O)/C=C/C(=O)CF: 28.9

C4H4O (±0.2 kcal/mol):

O=CC1C=C1: 0.0
O=CC1=CC1: 3.2